# Conformers, computed (isolated molecules, atoms numbered as in the SMILES, hydrogens last, ±0.1 kcal/mol)

## C(=C/[C@H]1CCCCS1)/[C@@H]1[C@H]2CCCCC[C@@H]2C[C@@H]2SCCCC[C@@H]12

{"conformer": "1", "shape": "C1-C2-C3-C4 146°; C2-C1-C9-C10 -108°; C2 on C3 axial; C1 on C9 equatorial; C11 on C10 equatorial; C15 on C16 equatorial; S19 on C18 equatorial; C23 on C24 equatorial", "energy_above_the_lowest_kcal_per_mol": 0.00}
{"conformer": "2", "shape": "C1-C2-C3-C4 143°; C2-C1-C9-C10 -111°", "energy_above_the_lowest_kcal_per_mol": 2.58}
{"conformer": "3", "shape": "C1-C2-C3-C4 147°; C2-C1-C9-C10 -110°", "energy_above_the_lowest_kcal_per_mol": 2.62}
{"conformer": "4", "shape": "C1-C2-C3-C4 19°; C2-C1-C9-C10 -138°; C2 on C3 axial; C1 on C9 equatorial; C11 on C10 equatorial; C15 on C16 equatorial; S19 on C18 equatorial; C23 on C24 equatorial", "energy_above_the_lowest_kcal_per_mol": 3.02}
{"conformer": "5", "shape": "C1-C2-C3-C4 131°; C2-C1-C9-C10 -112°", "energy_above_the_lowest_kcal_per_mol": 4.35}

## O=[N+]([O-])[C@]12CCCC[C@H]1[C@H](Nc1ccccc1)CC2

{"conformer": "1", "shape": "O1-N2-C4-C5 81°; C9-C10-N11-C12 166°; C10-N11-C12-C13 12°; N2 on C4 equatorial; C19 on C4 axial; C10 on C9 equatorial", "energy_above_the_lowest_kcal_per_mol": 0.00}
{"conformer": "2", "shape": "O1-N2-C4-C5 109°; C9-C10-N11-C12 -180°; C10-N11-C12-C13 160°; N2 on C4 equatorial; C19 on C4 axial; C10 on C9 equatorial; hydrogen bond N11-H···O1 2.19 Å", "energy_above_the_lowest_kcal_per_mol": 0.08}
{"conformer": "3", "shape": "O1-N2-C4-C5 61°; C9-C10-N11-C12 81°; C10-N11-C12-C13 170°; N2 on C4 equatorial; C19 on C4 axial; C10 on C9 equatorial", "energy_above_the_lowest_kcal_per_mol": 0.08}
{"conformer": "4", "shape": "O1-N2-C4-C5 -51°; C9-C10-N11-C12 177°; C10-N11-C12-C13 -18°; N2 on C4 axial; C19 on C4 equatorial; C10 on C9 axial", "energy_above_the_lowest_kcal_per_mol": 0.26}
{"conformer": "5", "shape": "O1-N2-C4-C5 -52°; C9-C10-N11-C12 158°; C10-N11-C12-C13 21°; N2 on C4 axial; C19 on C4 equatorial; C10 on C9 axial", "energy_above_the_lowest_kcal_per_mol": 0.31}

## O=[N+]([O-])[C@]12CCCC[C@H]1[C@@H](Nc1ccccc1)CC2

{"conformer": "1", "shape": "O1-N2-C4-C5 -78°; C9-C10-N11-C12 -59°; C10-N11-C12-C13 159°; N2 on C4 equatorial; C19 on C4 axial; C10 on C9 equatorial", "energy_above_the_lowest_kcal_per_mol": 0.00}
{"conformer": "2", "shape": "O1-N2-C4-C5 -117°; C9-C10-N11-C12 -82°; C10-N11-C12-C13 14°; N2 on C4 equatorial; C19 on C4 axial; C10 on C9 equatorial", "energy_above_the_lowest_kcal_per_mol": 0.56}
{"conformer": "3", "shape": "O1-N2-C4-C5 -121°; C9-C10-N11-C12 -175°; C10-N11-C12-C13 -160°; N2 on C4 equatorial; C19 on C4 axial; C10 on C9 equatorial", "energy_above_the_lowest_kcal_per_mol": 1.54}
{"conformer": "4", "shape": "O1-N2-C4-C5 63°; C9-C10-N11-C12 -159°; C10-N11-C12-C13 164°; N2 on C4 equatorial; C19 on C4 axial; C10 on C9 equatorial", "energy_above_the_lowest_kcal_per_mol": 2.15}
{"conformer": "5", "shape": "O1-N2-C4-C5 -18°; C9-C10-N11-C12 -61°; C10-N11-C12-C13 -22°", "energy_above_the_lowest_kcal_per_mol": 3.13}